A distorted molecule, computed positions (Å) and forces (kcal/mol/Å, ±0.2). Atoms in the order of the SMILES, hydrogens last

**FCCOCc1cccs1**

Energy above the relaxed shape: 189.8 kcal/mol

atom x y z Fx Fy Fz
F1 -0.853 -1.523 -3.695 -29.5 -26.0 -23.1
C2 0.129 -0.733 -3.170 -499.6 294.2 94.1
C3 -0.482 -0.346 -1.654 46.8 -30.6 -67.0
O4 -0.206 -1.678 -0.785 -24.4 96.3 -157.8
C5 -0.737 -1.318 0.323 187.3 -64.4 194.2
C6 0.052 -0.146 1.232 -6.1 0.8 -27.2
C7 -0.609 0.999 1.819 32.3 -174.2 -97.3
C8 0.343 1.770 2.194 -14.2 231.8 156.0
C9 1.591 1.498 2.416 65.0 -102.3 -67.8
S10 1.826 0.000 1.447 -53.2 -16.1 5.0
H11 0.764 -1.223 -3.172 452.2 -302.6 10.5
H12 0.039 0.137 -3.704 22.9 49.1 -30.5
H13 -1.520 0.239 -1.699 37.5 -56.0 5.4
H14 0.184 0.405 -1.274 11.9 2.8 15.6
H15 -1.613 -0.974 0.542 -140.3 25.8 -1.4
H16 -0.337 -2.240 0.944 -47.2 31.4 -0.7
H17 -1.606 1.071 1.796 -77.5 17.1 1.9
H18 0.029 2.710 2.821 7.2 -24.0 -33.5
H19 2.551 1.872 2.395 28.8 46.8 23.5

Bond to hydrogen, length, relaxed length, force on H away from its neighbour:
C2–H11 0.802 1.089 542.8
C2–H12 1.025 1.089 55.6
C3–H13 1.192 1.095 -60.3
C3–H14 1.073 1.096 14.9
C5–H15 0.966 1.096 136.1
C5–H16 1.181 1.088 -40.9
C7–H17 1.000 1.080 78.5
C8–H18 1.173 1.078 -39.1
C9–H19 1.030 1.077 43.3